Conformers, computed (gas phase, atoms numbered as in the SMILES, hydrogens last, machine-learned potential, ±0.1 kcal/mol)

**COc1ccccc1C(=O)c1cc(N)ncn1**

conformer  shape                                                                          relative energy (kcal/mol)
1          C1-O2-C3-C4 14°; C7-C8-C9-O10 40°; C8-C9-C11-C12 -156°; C12-C13-N14-H26 -21°   0.00
2          C1-O2-C3-C4 -15°; C7-C8-C9-O10 -42°; C8-C9-C11-C12 158°; C12-C13-N14-H26 -20°  0.11

**Cc1ccc(CC(=O)O/N=C\c2cccs2)cc1**

conformer  shape                                                                                             relative energy (kcal/mol)
1          C4-C5-C6-C7 59°; C5-C6-C7-O8 -101°; C6-C7-O9-N10 -178°; C7-O9-N10-C11 174°; N10-C11-C12-C13 180°  0.00
2          C4-C5-C6-C7 110°; C5-C6-C7-O8 147°; C6-C7-O9-N10 -172°; C7-O9-N10-C11 -166°; N10-C11-C12-C13 3°   0.29
3          C4-C5-C6-C7 -67°; C5-C6-C7-O8 146°; C6-C7-O9-N10 -173°; C7-O9-N10-C11 -166°; N10-C11-C12-C13 1°   0.31
4          C4-C5-C6-C7 64°; C5-C6-C7-O8 -99°; C6-C7-O9-N10 4°; C7-O9-N10-C11 -175°; N10-C11-C12-C13 -1°      1.12
5          C4-C5-C6-C7 -58°; C5-C6-C7-O8 103°; C6-C7-O9-N10 -5°; C7-O9-N10-C11 171°; N10-C11-C12-C13 4°      1.15

**NC(=O)CSSCC(F)(F)F**

conformer  shape                                                                                     relative energy (kcal/mol)
1          H12-N1-C2-O3 6°; N1-C2-C4-S5 28°; C2-C4-S5-S6 65°; C4-S5-S6-C7 97°; S5-S6-C7-C8 -88°      0.00
2          H12-N1-C2-O3 167°; N1-C2-C4-S5 81°; C2-C4-S5-S6 -76°; C4-S5-S6-C7 -94°; S5-S6-C7-C8 94°   0.15
3          H12-N1-C2-O3 167°; N1-C2-C4-S5 81°; C2-C4-S5-S6 -75°; C4-S5-S6-C7 -95°; S5-S6-C7-C8 90°   0.15
4          H12-N1-C2-O3 176°; N1-C2-C4-S5 149°; C2-C4-S5-S6 -59°; C4-S5-S6-C7 98°; S5-S6-C7-C8 87°   0.31
5          H12-N1-C2-O3 -163°; N1-C2-C4-S5 -75°; C2-C4-S5-S6 -73°; C4-S5-S6-C7 84°; S5-S6-C7-C8 78°  0.39